**Geometry (computed, isolated molecules, Å, at the energy minimum)**

**Br[C@@H]1CCCCO1, C5H9BrO**

Rotational constants (GHz): 3.271, 1.198, 1.096

16
C5H9BrO
Br -1.4411 1.3731 1.8986
C -0.7008 1.3411 0.0303
C -1.1847 0.0839 -0.6652
C -0.4613 -1.1529 -0.1513
C 1.0428 -0.9112 -0.2037
C 1.3841 0.3595 0.5482
O 0.6635 1.4869 0.0408
H -1.1164 2.2466 -0.3959
H -2.2640 0.0008 -0.5564
H -0.9612 0.2212 -1.7274
H -0.7661 -1.3505 0.8779
H -0.7380 -2.0222 -0.7467
H 1.5910 -1.7440 0.2381
H 1.3693 -0.8124 -1.2412
H 1.1515 0.2515 1.6109
H 2.4312 0.6285 0.4432

**C=C(/C=C\Oc1ccccc1)B(O)O, C10H11BO3**

Rotational constants (GHz): 1.481, 0.402, 0.370

25
C10H11BO3
C -1.9194 -3.2928 -1.5052
C -1.2535 -2.2055 -1.0759
C 0.1540 -2.0194 -1.4250
C 0.9751 -1.2098 -0.7511
O 0.5558 -0.6033 0.4040
C 0.9631 0.6927 0.6107
C 1.2438 1.5595 -0.4375
C 1.6317 2.8651 -0.1480
C 1.7223 3.3014 1.1675
C 1.4186 2.4237 2.2053
C 1.0397 1.1169 1.9324
B -2.0201 -1.0898 -0.2705
O -2.7580 -1.3672 0.8461
O -2.0298 0.1813 -0.7540
H -2.9683 -3.4378 -1.2812
H -1.4387 -4.0556 -2.1059
H 0.5724 -2.5786 -2.2520
H 2.0099 -1.0365 -1.0178
H 1.1328 1.2275 -1.4596
H 1.8501 3.5440 -0.9601
H 2.0208 4.3165 1.3845
H 1.4815 2.7554 3.2320
H 0.8048 0.4183 2.7223
H -2.6606 -2.2780 1.1238
H -2.5278 0.7720 -0.1847